**Tautomeric equilibria, computed (isolated molecules, 298.15 K, ±1.5 kJ/mol)**

tautomer A: tautomer B | ΔH (A to B) (kJ/mol) | ΔG (A to B) (kJ/mol)
- C=NC(O)=C[N+](=O)[O-]: C=NC(=O)C[N+](=O)[O-] | -9 | -15
- C=NC(O)=C=[N+]([O-])O: C=NC(=O)C[N+](=O)[O-] | -207 | -206
- C=C(O)N=CC#CC: CC#CC=NC(C)=O | -60 | -64
- C=C(O)C=NC(=C)O: CC(=O)C=NC(C)=O | -73 | -82
- C=C(O)N=CC(C)=O: CC(=O)C=NC(C)=O | -55 | -59
- C=C(O)C=NC(C)=O: CC(=O)C=NC(C)=O | -17 | -23
- C=C(O)N=CC#N: CC(=O)N=CC#N | -51 | -55
- C=C(O)N=CC(C)(C)C: CC(=O)N=CC(C)(C)C | -65 | -68